**Reaction enthalpies from bond strengths (computed, gas phase, 298.15 K, bond dissociation enthalpies in kcal/mol, machine-learned potential, ±0.6 kcal/mol)**

C=CCOC(=O)C(O)NC(C)=O + water (O) → hydrogen peroxide (OO) + C=CCOC(=O)CNC(C)=O: ΔH 66.7 kcal/mol
  broken: O-C in C=CCOC(=O)C(O)NC(C)=O 82.4, O-H in water (O) 118.6
  formed: O-O in hydrogen peroxide (OO) 50.1, C-H in C=CCOC(=O)CNC(C)=O 84.2